# Geometry, computed (gas phase, Å, at the energy minimum)

## NCC(=C=O)c1ccncc1, C8H8N2O

19
NCC(=C=O)c1ccncc1
N 2.05 -0.78 1.68
C 0.62 -0.91 1.90
C -0.23 -1.04 0.64
C -0.80 -2.21 0.41
O -1.29 -3.25 0.23
C -0.41 0.06 -0.30
C -1.02 -0.10 -1.55
C -1.16 0.99 -2.39
N -0.73 2.22 -2.10
C -0.14 2.37 -0.91
C 0.04 1.35 0.01
H 2.41 -1.60 1.22
H 2.25 0.00 1.07
H 0.45 -1.78 2.54
H 0.27 -0.05 2.46
H -1.39 -1.07 -1.86
H -1.64 0.87 -3.35
H 0.20 3.37 -0.67
H 0.52 1.57 0.95

Rotational constants (GHz): 1.770, 0.822, 0.590

## NCCC(=C=O)OC(F)(F)F, C5H6F3NO2

17
NCCC(=C=O)OC(F)(F)F
N 2.51 -0.25 -0.44
C 1.36 0.17 -1.22
C 0.29 0.95 -0.45
C -0.33 0.13 0.64
C -0.16 0.37 1.93
O -0.01 0.62 3.06
O -0.99 -1.07 0.30
C -2.33 -0.97 0.21
F -2.79 -2.13 -0.21
F -2.90 -0.68 1.38
F -2.71 -0.02 -0.66
H 2.23 -0.86 0.32
H 2.98 0.54 -0.03
H 1.71 0.79 -2.04
H 0.91 -0.72 -1.66
H 0.73 1.84 0.00
H -0.49 1.28 -1.13

Rotational constants (GHz): 1.498, 0.769, 0.599